**Computed bonds broken and formed (isolated molecules, 298.15 K, bond dissociation enthalpies in kcal/mol, from a machine-learned potential, ±0.4 kcal/mol)**

NN=CO + Cl (hydrogen chloride) -> NN=CCl + O (water)
Broken: C-O in NN=CO 107.9, Cl-H in Cl (hydrogen chloride) 103.0
Formed: C-Cl in NN=CCl 90.9, O-H in O (water) 118.6
ΔH = 210.9 - 209.5 = 1.4 kcal/mol